Isomers (calculated, isolated molecules, 298.15 K, ±1.2 kJ/mol)

C10H19NO2S2:

| isomer | relative enthalpy (kJ/mol) |
| --- | --- |
| CCO[C@H]1CN[C@H]2COCC[C@H]2S[C@@H]1S | 14.2 |
| CCO[C@H]1CN[C@H]2COCC[C@H]2S[C@H]1S | 5.6 |
| CCO[C@H]1CN[C@H]2COCC[C@@H]2S[C@H]1S | 3.2 |
| CCO[C@H]1CN[C@H]2COCC[C@@H]2S[C@@H]1S | 0.0 |

C13H15ClF3N3O3S:

| isomer | relative enthalpy (kJ/mol) |
| --- | --- |
| CN(CCl)c1cc(O[C@]2(N(C)C)S[C@H]2C=O)cnc1OC(F)(F)F | 12.5 |
| CN(CCl)c1cc(O[C@]2(N(C)C)S[C@@H]2C=O)cnc1OC(F)(F)F | 0.0 |